# Geometry (computed, isolated molecules, Å, at the energy minimum)

33
C16H15ClS
C -0.8105 -1.0450 0.9797
C 0.3774 -2.9965 1.9443
C 2.9406 0.8602 0.4923
H 0.0885 -1.2197 -1.8089
H -1.5116 -1.3416 -3.6057
Cl 4.2877 2.7088 1.9309
H -1.9326 0.3465 -3.4564
H 1.8584 -0.5969 -0.6267
C -1.6436 -0.5376 -2.8793
H 0.7985 -3.9729 2.1136
C -2.6957 -0.6973 -0.6163
C 1.7567 2.9007 1.0070
C 0.6593 1.1546 -0.2773
H 0.3916 0.1918 -2.8085
H -0.3648 0.1672 2.7001
C -0.2801 -0.7952 2.2166
H 1.7420 3.8775 1.4673
C -0.5894 0.6352 -0.9402
C 0.4028 -1.9106 2.7715
H 3.8373 0.2625 0.5643
S -0.4818 -2.6677 0.5000
H -3.6474 -1.3346 -2.3592
H -1.9012 0.7113 0.7541
H -1.1541 1.5019 -1.3011
C 2.8967 2.1139 1.0855
C -2.7532 -0.8944 -1.9349
C 0.6488 2.4129 0.3235
C -1.5221 -0.0678 0.0855
C 1.8212 0.3882 -0.1826
H -0.2413 3.0264 0.2564
C -0.3375 -0.2708 -2.1416
H 0.8849 -1.9077 3.7365
H -3.5255 -1.0034 0.0094
SMILES: Clc1ccc([C@H]2CCC=C[C@H]2c2cccs2)cc1

33
C16H15ClS
H 4.0490 -1.9950 -0.6016
H -0.4116 1.3873 -0.8259
H 4.4932 0.2152 -1.9504
C 2.3444 -0.9487 0.3541
H -2.3123 3.3369 1.6782
C -0.1986 3.0833 1.6124
C 3.7100 0.0387 -1.2330
C 1.7668 0.2883 0.2861
H 0.0339 4.0392 2.0658
C 0.7263 2.1217 1.6221
H 1.9683 -1.7309 0.9974
C 0.5314 0.7662 0.9900
H -2.7645 1.3488 0.1182
C -0.9385 -2.2618 -2.2395
C -1.8693 1.4462 0.7333
H -0.2510 -0.2451 -2.4350
C -0.6929 -0.9762 -1.7702
C -1.4879 -3.1995 -1.3781
H 1.6851 2.3013 2.0936
C -0.9915 -0.6136 -0.4584
H -1.7802 -1.3304 1.4114
H -2.2198 -3.6145 0.5917
C -1.7924 -2.8702 -0.0640
H -2.0705 0.9363 1.6793
H -0.7040 -2.5364 -3.2572
C 3.4607 -1.0947 -0.5159
Cl -1.8012 -4.8054 -1.9487
H 0.3331 0.0327 1.7806
C -1.5411 -1.5799 0.3858
C -1.5616 2.9125 1.0091
C -0.6853 0.7742 0.0392
S 2.5955 1.2840 -0.8515
H -1.6236 3.4896 0.0811
SMILES: Clc1ccc([C@H]2CCC=C[C@@H]2c2cccs2)cc1

29
C11H15NOS
H -1.5337 0.7540 -1.4733
C 0.1971 1.6282 -2.4108
H -0.0501 -1.9340 3.5882
H 1.0824 -2.5401 -0.4608
C -0.4064 2.2899 -3.4518
H -1.3930 -0.5714 0.6000
H 0.6763 -0.0501 2.1428
H -1.3281 0.2565 3.5177
C -0.6425 -1.6222 2.7265
C 0.3036 -0.9897 1.7051
H 0.2175 3.5945 -5.1296
O -2.7066 -0.5412 2.1823
H -3.3779 0.0740 2.4805
H -2.2227 -1.1591 4.0986
H -1.0825 -2.5218 2.2918
H -1.4713 2.2461 -3.6251
H 2.6815 3.3448 -4.2524
N -0.4051 -0.7275 0.4646
C 1.7369 -2.5995 0.3970
C 0.1925 0.1101 -0.4566
C 1.4900 -1.8944 1.4984
C -0.4526 0.8062 -1.4102
H 2.5996 -3.2466 0.3356
C 0.5058 3.0171 -4.2649
C -1.7455 -0.7113 3.2240
H 1.2749 0.1382 -0.3968
C 1.7935 2.9044 -3.8328
H 2.1632 -1.9672 2.3463
S 1.9031 1.9120 -2.4346
SMILES: C=C[C@H](CCO)N/C=C/c1cccs1